**Ladder of single atoms of C and F, C8F8, computed**

Start (Å):
F 0.08 1.28 -0.05
F 0.06 2.59 0.00
F 0.00 3.73 0.04
C 0.17 4.98 0.01
F 0.04 6.26 -0.04
C 0.04 7.50 0.12
F 2.68 -0.01 0.06
C 2.55 1.35 -0.07
F 2.74 2.51 0.01
C 2.66 3.72 0.04
F 2.60 4.90 0.10
C 2.65 6.29 0.02
C 2.64 7.46 -0.07
C 1.37 1.43 0.01
F 1.27 3.89 0.01
C 1.26 6.38 0.05

Relaxed: C2F4, C4F, CF2 (difluorocarbene) and CF
Energy released: 1956 kcal/mol, ±2%

Heated to 2200 K, 1.5 ps at each temperature: C5F2, C2F4 and CF2


**Ladder of single atoms of Cl and Na, Na8Cl8**

Start (Å):
Na (0.09, 2.26, -0.01); Na (-0.00, 4.47, 0.07); Na (0.07, 6.71, 0.02); Na (-0.05, 9.02, -0.00); Na (0.05, 11.26, -0.05); Na (-0.00, 13.53, 0.05); Cl (4.74, -0.02, -0.06); Cl (4.70, 2.17, -0.02); Cl (4.75, 4.51, 0.00); Cl (4.75, 6.73, 0.05); Cl (4.73, 8.96, 0.03); Cl (4.77, 11.19, 0.03); Cl (4.79, 13.53, 0.08); Na (2.35, 2.55, -0.05); Cl (2.35, 7.15, -0.07); Na (2.28, 11.52, -0.04)

Relaxed: Na8Cl8
Energy released: 398 kcal/mol, ±2%

Heated to 2200 K, 1.5 ps at each temperature: Na8Cl6 and Cl2 (chlorine)